**Vibrations (calculated, gas phase, harmonic)**

C[C@H]1[C@H]2CCCS[C@]([C@@H](C)NO)(N(C)C)[C@@H]2C[C@@H]1F, C14H27FN2OS:

Harmonic vibrations (cm^-1): 9, 70, 83, 97, 107, 126, 149, 163, 185, 202, 203, 212, 219, 236, 237, 246, 268, 278, 301, 309, 314, 319, 337, 352, 374, 389, 414, 436, 450, 482, 498, 526, 534, 588, 649, 698, 728, 747, 763, 806, 818, 848, 899, 903, 911, 935, 952, 965, 971, 1001, 1008, 1025, 1029, 1049, 1063, 1071, 1083, 1091, 1096, 1113, 1117, 1135, 1145, 1151, 1166, 1180, 1188, 1210, 1220, 1224, 1266, 1273, 1287, 1300, 1308, 1314, 1323, 1331, 1337, 1349, 1350, 1357, 1367, 1388, 1393, 1396, 1407, 1412, 1416, 1426, 1450, 1467, 1470, 1484, 1485, 1487, 1496, 1498, 1505, 1508, 1510, 1512, 1520, 1522, 1537, 2985, 2997, 3016, 3019, 3030, 3040, 3045, 3058, 3065, 3069, 3071, 3073, 3080, 3081, 3088, 3092, 3095, 3110, 3121, 3126, 3137, 3138, 3139, 3159, 3199, 3493, 3840
Zero-point energy: 256.6 kcal/mol
Entropy at 298.15 K (vibrations below 60 cm^-1 counted as 60): 599.2 J/(mol K)
Rotational constants (GHz): 0.424, 0.312, 0.265

C[C@H]1[C@H]2CCCS[C@@]([C@H](C)NO)(N(C)C)[C@H]2C[C@H]1F, C14H27FN2OS:

Harmonic vibrations (cm^-1): 47, 64, 82, 103, 112, 124, 144, 164, 192, 204, 208, 220, 223, 240, 259, 265, 274, 277, 287, 292, 311, 323, 329, 342, 370, 384, 396, 434, 451, 479, 508, 531, 555, 588, 681, 693, 705, 723, 779, 817, 830, 839, 872, 896, 915, 929, 960, 969, 979, 991, 1008, 1018, 1040, 1050, 1058, 1072, 1076, 1101, 1106, 1118, 1125, 1141, 1162, 1166, 1177, 1184, 1196, 1215, 1224, 1240, 1262, 1268, 1278, 1302, 1312, 1320, 1327, 1334, 1340, 1351, 1355, 1368, 1379, 1383, 1392, 1394, 1398, 1413, 1417, 1423, 1448, 1474, 1477, 1481, 1485, 1490, 1498, 1502, 1503, 1507, 1509, 1512, 1518, 1522, 1535, 2987, 2999, 3006, 3020, 3030, 3034, 3042, 3049, 3053, 3055, 3056, 3067, 3070, 3076, 3077, 3083, 3100, 3102, 3108, 3123, 3133, 3141, 3148, 3152, 3165, 3461, 3839
Zero-point energy: 256.6 kcal/mol
Entropy at 298.15 K (vibrations below 60 cm^-1 counted as 60): 598.1 J/(mol K)
Rotational constants (GHz): 0.519, 0.277, 0.244

C[C@H]1[C@H]2CCCS[C@@]([C@@H](C)NO)(N(C)C)[C@@H]2C[C@@H]1F, C14H27FN2OS:

Harmonic vibrations (cm^-1): 48, 65, 88, 122, 134, 145, 167, 176, 198, 210, 217, 225, 234, 261, 269, 274, 293, 299, 304, 311, 322, 358, 364, 380, 406, 410, 436, 462, 468, 505, 526, 542, 564, 581, 692, 709, 748, 757, 803, 828, 835, 854, 866, 888, 898, 931, 940, 966, 986, 1003, 1011, 1019, 1022, 1041, 1049, 1064, 1067, 1077, 1103, 1111, 1118, 1128, 1137, 1144, 1151, 1177, 1192, 1214, 1230, 1235, 1249, 1266, 1281, 1288, 1303, 1317, 1326, 1330, 1335, 1338, 1348, 1360, 1367, 1385, 1398, 1405, 1411, 1417, 1419, 1440, 1463, 1464, 1469, 1481, 1485, 1491, 1499, 1504, 1507, 1508, 1514, 1517, 1521, 1525, 1538, 2952, 2984, 3009, 3015, 3025, 3037, 3051, 3054, 3062, 3063, 3072, 3075, 3079, 3086, 3088, 3090, 3095, 3106, 3111, 3132, 3134, 3146, 3151, 3166, 3187, 3452, 3506
Zero-point energy: 257.0 kcal/mol
Entropy at 298.15 K (vibrations below 60 cm^-1 counted as 60): 581.6 J/(mol K)
Rotational constants (GHz): 0.460, 0.311, 0.261

C[C@H]1[C@@H]2CCCS[C@]([C@H](C)NO)(N(C)C)[C@@H]2C[C@@H]1F, C14H27FN2OS:

Harmonic vibrations (cm^-1): 45, 64, 88, 113, 128, 144, 167, 185, 193, 209, 215, 228, 235, 242, 248, 261, 268, 291, 298, 301, 314, 315, 345, 360, 362, 399, 423, 431, 466, 481, 510, 531, 555, 562, 614, 645, 676, 706, 769, 814, 828, 854, 874, 896, 906, 924, 956, 972, 981, 996, 1013, 1024, 1044, 1050, 1074, 1076, 1084, 1093, 1115, 1118, 1130, 1144, 1158, 1171, 1176, 1182, 1184, 1192, 1214, 1226, 1264, 1275, 1292, 1297, 1304, 1316, 1333, 1345, 1351, 1353, 1361, 1365, 1384, 1390, 1398, 1405, 1408, 1415, 1423, 1424, 1444, 1477, 1477, 1486, 1493, 1496, 1498, 1500, 1502, 1507, 1512, 1515, 1522, 1525, 1535, 2976, 2979, 2990, 3020, 3021, 3029, 3037, 3050, 3053, 3059, 3074, 3078, 3088, 3090, 3096, 3105, 3110, 3117, 3126, 3129, 3133, 3144, 3148, 3158, 3176, 3473, 3835
Zero-point energy: 256.9 kcal/mol
Entropy at 298.15 K (vibrations below 60 cm^-1 counted as 60): 590.8 J/(mol K)
Rotational constants (GHz): 0.437, 0.301, 0.265